# Computed bond dissociation enthalpy by substituent (gas phase, 298.15 K, ±2 kJ/mol)

substituent	molecule	product	bond dissociation enthalpy (kJ/mol)
mercapto	COc1cccc2cc(S)[nH]c12	COc1cccc2c1[N]C(S)=C2 + [H]	383
aminomethyl	COc1cccc2cc(CN)[nH]c12	COc1cccc2c1[N]C(CN)=C2 + [H]	396
hydroxymethyl	COc1cccc2cc(CO)[nH]c12	COc1cccc2c1[N]C(CO)=C2 + [H]	394
amino	COc1cccc2cc(N)[nH]c12	COc1cccc2c1[N]C(N)=C2 + [H]	353
methoxy	COc1cc2cccc(OC)c2[nH]1	COC1=Cc2cccc(OC)c2[N]1 + [H]	353
methoxycarbonyl	COC(=O)c1cc2cccc(OC)c2[nH]1	COC(=O)C1=Cc2cccc(OC)c2[N]1 + [H]	394
nitro	COc1cccc2cc([N+](=O)[O-])[nH]c12	COc1cccc2c1[N]C([N+](=O)[O-])=C2 + [H]	401
carbamoyl	COc1cccc2cc(C(N)=O)[nH]c12	COc1cccc2c1[N]C(C(N)=O)=C2 + [H]	388
phenyl	COc1cccc2cc(-c3ccccc3)[nH]c12	COc1cccc2c1[N]C(c1ccccc1)=C2 + [H]	375
trifluoromethyl	COc1cccc2cc(C(F)(F)F)[nH]c12	COc1cccc2c1[N]C(C(F)(F)F)=C2 + [H]	394
cyano	COc1cccc2cc(C#N)[nH]c12	COc1cccc2c1[N]C(C#N)=C2 + [H]	396
benzyl	COc1cccc2cc(Cc3ccccc3)[nH]c12	COc1cccc2c1[N]C(Cc1ccccc1)=C2 + [H]	392
hydroxy	COc1cccc2cc(O)[nH]c12	COc1cccc2c1[N]C(O)=C2 + [H]	359
tert-butyl	COc1cccc2cc(C(C)(C)C)[nH]c12	COc1cccc2c1[N]C(C(C)(C)C)=C2 + [H]	390
acetamido	COc1cccc2cc(NC(C)=O)[nH]c12	COc1cccc2c1[N]C(NC(C)=O)=C2 + [H]	376
methylsulfonyl	COc1cccc2cc(S(C)(=O)=O)[nH]c12	COc1cccc2c1[N]C(S(C)(=O)=O)=C2 + [H]	397
H	COc1cccc2cc[nH]c12	COc1cccc2c1[N]C=C2 + [H]	395
dimethylamino	COc1cccc2cc(N(C)C)[nH]c12	COc1cccc2c1[N]C(N(C)C)=C2 + [H]	352
bromo	COc1cccc2cc(Br)[nH]c12	COc1cccc2c1[N]C(Br)=C2 + [H]	385
isopropyl	COc1cccc2cc(C(C)C)[nH]c12	COc1cccc2c1[N]C(C(C)C)=C2 + [H]	391
acetoxy	COc1cccc2cc(OC(C)=O)[nH]c12	COc1cccc2c1[N]C(OC(C)=O)=C2 + [H]	368
vinyl	C=Cc1cc2cccc(OC)c2[nH]1	C=CC1=Cc2cccc(OC)c2[N]1 + [H]	392
fluoro	COc1cccc2cc(F)[nH]c12	COc1cccc2c1[N]C(F)=C2 + [H]	371
cyclopropyl	COc1cccc2cc(C3CC3)[nH]c12	COc1cccc2c1[N]C(C1CC1)=C2 + [H]	384
formyl	COc1cccc2cc(C=O)[nH]c12	COc1cccc2c1[N]C(C=O)=C2 + [H]	404
chloro	COc1cccc2cc(Cl)[nH]c12	COc1cccc2c1[N]C(Cl)=C2 + [H]	384
ethynyl	C#Cc1cc2cccc(OC)c2[nH]1	C#CC1=Cc2cccc(OC)c2[N]1 + [H]	383
acetyl	COc1cccc2cc(C(C)=O)[nH]c12	COc1cccc2c1[N]C(C(C)=O)=C2 + [H]	402
carboxy	COc1cccc2cc(C(=O)O)[nH]c12	COc1cccc2c1[N]C(C(=O)O)=C2 + [H]	398
methyl	COc1cccc2cc(C)[nH]c12	COc1cccc2c1[N]C(C)=C2 + [H]	378
methylthio	COc1cccc2cc(SC)[nH]c12	COc1cccc2c1[N]C(SC)=C2 + [H]	389
ethyl	CCc1cc2cccc(OC)c2[nH]1	CCC1=Cc2cccc(OC)c2[N]1 + [H]	391